Computed reaction thermochemistry (isolated molecules, 298.15 K, from a machine-learned potential, ±0.02 eV)

reaction	type	heat of reaction (eV)	Gibbs energy of reaction (eV)	log10 K
N=C(Br)CO + ClCl (chlorine) → N=C(Br)C(O)Cl + Cl (hydrogen chloride)	chlorination of a saturated carbon	-1.286	-1.249	21.1
N=C(Br)CO + C (methane) → CCO (ethanol) + N=CBr	exchange of groups with methane	0.409	0.321	-5.4